Computed geometry (gas phase, Å, at the energy minimum):

C=CCOc1cccc(-c2ccccc2)c1, C15H14O:

30
C=CCOc1cccc(-c2ccccc2)c1
C 1.215 -0.186 5.223
C 1.259 -1.063 4.224
C 0.861 -0.780 2.813
O 0.444 0.564 2.699
C 0.041 0.989 1.470
C -0.358 2.324 1.396
C -0.774 2.844 0.183
C -0.798 2.051 -0.962
C -0.403 0.718 -0.892
C -0.426 -0.141 -2.097
C -0.830 -1.477 -2.018
C -0.856 -2.280 -3.151
C -0.478 -1.762 -4.385
C -0.076 -0.434 -4.476
C -0.050 0.369 -3.342
C 0.019 0.188 0.334
H 0.875 0.825 5.063
H 1.521 -0.472 6.218
H 1.603 -2.075 4.401
H 0.049 -1.452 2.516
H 1.707 -0.970 2.143
H -0.333 2.927 2.292
H -1.091 3.876 0.127
H -1.149 2.460 -1.898
H -1.151 -1.880 -1.067
H -1.180 -3.308 -3.072
H -0.499 -2.386 -5.267
H 0.225 -0.023 -5.430
H 0.284 1.395 -3.416
H 0.349 -0.839 0.372

Rotational constants (GHz): 1.084, 0.259, 0.215

CC(C)(C)/C=C/[C@@H](O)c1ccco1, C11H16O2:

29
CC(C)(C)/C=C/[C@@H](O)c1ccco1
C -1.705 -1.350 1.969
C -2.024 -0.559 0.697
C -3.240 -1.189 0.010
C -2.339 0.886 1.063
C -0.847 -0.671 -0.236
C -0.105 0.326 -0.714
C 1.062 0.111 -1.622
O 0.864 0.911 -2.785
C 2.339 0.481 -0.941
C 2.685 0.768 0.338
C 4.094 1.033 0.326
C 4.492 0.888 -0.959
O 3.437 0.546 -1.750
H -1.470 -2.389 1.733
H -2.561 -1.342 2.645
H -0.850 -0.918 2.490
H -3.039 -2.227 -0.260
H -4.102 -1.172 0.677
H -3.495 -0.644 -0.899
H -2.587 1.473 0.178
H -3.194 0.916 1.739
H -1.496 1.361 1.565
H -0.596 -1.687 -0.534
H -0.309 1.360 -0.463
H 1.107 -0.947 -1.908
H 1.705 0.967 -3.246
H 2.018 0.785 1.182
H 4.720 1.297 1.159
H 5.439 0.988 -1.456

Rotational constants (GHz): 1.648, 0.370, 0.329

CS/C(=C/c1ccc([N+](=O)[O-])cc1)C1CC1, C12H13NO2S:

29
CS/C(=C/c1ccc([N+](=O)[O-])cc1)C1CC1
C 1.362 3.312 -2.615
S -0.295 2.877 -2.059
C 0.035 1.457 -1.058
C -0.747 1.297 0.028
C -0.774 0.174 0.969
C 0.361 -0.567 1.321
C 0.279 -1.606 2.236
C -0.951 -1.900 2.804
N -1.041 -2.998 3.771
O -2.132 -3.219 4.277
O -0.021 -3.627 4.013
C -2.094 -1.178 2.499
C -1.992 -0.139 1.588
C 1.062 0.492 -1.540
C 0.958 -0.062 -2.936
C 0.698 -0.953 -1.758
H 1.805 2.503 -3.188
H 1.243 4.181 -3.259
H 2.000 3.575 -1.775
H -1.479 2.073 0.225
H 1.319 -0.317 0.893
H 1.147 -2.178 2.520
H -3.030 -1.431 2.970
H -2.873 0.438 1.340
H 2.069 0.681 -1.189
H 0.106 0.257 -3.519
H 1.873 -0.203 -3.491
H -0.325 -1.234 -1.558
H 1.435 -1.702 -1.509

Rotational constants (GHz): 1.325, 0.199, 0.184

CS[C@H]1CC[C@@H](S(C)(=O)=O)CC1, C8H16O2S2:

28
CS[C@H]1CC[C@@H](S(C)(=O)=O)CC1
C 0.415 3.462 -0.346
S -0.971 2.955 -1.383
C -1.114 1.193 -0.980
C 0.074 0.380 -1.486
C -0.112 -1.112 -1.206
C -0.450 -1.427 0.252
S 0.953 -1.311 1.364
C 2.005 -2.643 0.865
O 0.476 -1.613 2.684
O 1.671 -0.086 1.137
C -1.593 -0.548 0.769
C -1.367 0.938 0.502
H 0.634 4.489 -0.627
H 0.160 3.433 0.710
H 1.297 2.854 -0.530
H -2.007 0.895 -1.541
H 0.983 0.727 -0.997
H 0.191 0.536 -2.558
H 0.768 -1.667 -1.534
H -0.949 -1.485 -1.803
H -0.740 -2.476 0.350
H 2.843 -2.612 1.558
H 1.471 -3.584 0.963
H 2.355 -2.482 -0.150
H -1.746 -0.733 1.831
H -2.498 -0.874 0.248
H -2.238 1.505 0.829
H -0.510 1.284 1.081

Rotational constants (GHz): 1.428, 0.428, 0.415